# Calculated conformers (isolated molecules, atoms numbered as in the SMILES, hydrogens last, from a machine-learned potential, ±0.1 kcal/mol)

## CN[C@@H]1CC[C@@H](S)CO1

| conformer | shape | relative energy (kcal/mol) |
| --- | --- | --- |
| 1 | C1-N2-C3-C4 -178°; C5-C6-S7-H20 59°; N2 on C3 equatorial; S7 on C6 equatorial | 0.00 |
| 2 | C1-N2-C3-C4 -178°; C5-C6-S7-H20 -174°; N2 on C3 equatorial; S7 on C6 equatorial | 0.25 |
| 3 | C1-N2-C3-C4 62°; C5-C6-S7-H20 58°; N2 on C3 equatorial; S7 on C6 equatorial | 1.40 |
| 4 | C1-N2-C3-C4 62°; C5-C6-S7-H20 -63°; N2 on C3 equatorial; S7 on C6 equatorial | 2.48 |
| 5 | C1-N2-C3-C4 -169°; C5-C6-S7-H20 -175°; N2 on C3 equatorial; S7 on C6 equatorial | 3.10 |

## CN[C@@H]1CC[C@H](S)CO1

| conformer | shape | relative energy (kcal/mol) |
| --- | --- | --- |
| 1 | C1-N2-C3-C4 -167°; C5-C6-S7-H20 -80°; N2 on C3 equatorial; S7 on C6 axial | 0.00 |
| 2 | C1-N2-C3-C4 -167°; C5-C6-S7-H20 77°; N2 on C3 equatorial; S7 on C6 axial | 1.75 |
| 3 | C1-N2-C3-C4 -72°; C5-C6-S7-H20 -83°; N2 on C3 equatorial; S7 on C6 axial | 1.95 |
| 4 | C1-N2-C3-C4 -177°; C5-C6-S7-H20 -60° | 2.46 |
| 5 | C1-N2-C3-C4 -168°; C5-C6-S7-H20 -173°; N2 on C3 equatorial; S7 on C6 axial | 2.48 |